Bonds broken and formed (calculated, isolated molecules, 298.15 K, bond dissociation enthalpies in kcal/mol, machine-learned potential, ±0.5 kcal/mol)

COCCl + Cl (hydrogen chloride) → ClCCl (dichloromethane) + CO (methanol)
Broken: C-O in COCCl 86.4, Cl-H in Cl (hydrogen chloride) 103.0
Formed: C-Cl in ClCCl (dichloromethane) 78.8, O-H in CO (methanol) 104.7
ΔH = 189.4 - 183.5 = 5.9 kcal/mol

CC(C)(C)c1ncno1 + [H][H] (hydrogen) → CC(C)C (isobutane) + c1ncon1
Broken: C-C in CC(C)(C)c1ncno1 111.4, H-H in [H][H] (hydrogen) 104.1
Formed: C-H in CC(C)C (isobutane) 96.8, C-H in c1ncon1 119.4
ΔH = 215.5 - 216.2 = -0.7 kcal/mol

COCC=CC=O + OO (hydrogen peroxide) → COCC=CC(=O)O + O (water)
Broken: C-H in COCC=CC=O 90.2, O-O in OO (hydrogen peroxide) 50.1
Formed: C-O in COCC=CC(=O)O 108.8, H-O in O (water) 118.6
ΔH = 140.3 - 227.4 = -87.1 kcal/mol